**Calculated conformers of CC(=O)NCN=[N+]=[N-] (isolated molecules, atoms numbered as in the SMILES, hydrogens last, ±0.1 kcal/mol)**

{"conformer": "1", "shape": "C1-C2-N4-C5 -174°; C2-N4-C5-N6 88°; N4-C5-N6-N7 -164°", "relative_energy_kcal_per_mol": 0.00}
{"conformer": "2", "shape": "C1-C2-N4-C5 178°; C2-N4-C5-N6 178°; N4-C5-N6-N7 -179°", "relative_energy_kcal_per_mol": 1.27}
{"conformer": "3", "shape": "C1-C2-N4-C5 15°; C2-N4-C5-N6 75°; N4-C5-N6-N7 176°", "relative_energy_kcal_per_mol": 1.75}